Acidities (calculated, gas phase, 298.15 K, ±2 kJ/mol)

CCc1nc(C(F)(F)F)c2ccc(SC)c(N)c2n1

| ion formed | atom | deprotonation enthalpy (kJ/mol) |
| --- | --- | --- |
| CCc1nc(C(F)(F)F)c2ccc(SC)c([NH-])c2n1 | N | 1455 |

ON=C(O)c1cccc2oc(F)nc12

| ion formed | atom | deprotonation enthalpy (kJ/mol) |
| --- | --- | --- |
| [O-]C(=NO)c1cccc2oc(F)nc12 | O | 1403 |
| [O-]N=C(O)c1cccc2oc(F)nc12 | O | 1439 |

CS(=O)CCN

| ion formed | atom | deprotonation enthalpy (kJ/mol) |
| --- | --- | --- |
| [CH2-]S(=O)CCN | C | 1556 |
| CS(=O)[CH-]CN | C | 1559 |
| CS(=O)CC[NH-] | N | 1605 |